# Calculated bond lengths and angles of C#C[C@@H]1C[C@@H](NN)[C@H]1C#CCCO (gas phase, atoms numbered as in the SMILES, hydrogens last)

bond: length (Å)
C1#C2: 1.206
C2-C3: 1.451
C3-C4: 1.552
C4-C5: 1.539
C5-N6: 1.445
N6-N7: 1.433
C5-C8: 1.582
C8-C9: 1.450
C9#C10: 1.209
C10-C11: 1.461
C11-C12: 1.532
C12-O13: 1.406
C8-C3: 1.565
C1-H14: 1.061
C3-H15: 1.089
C4-H16: 1.087
C4-H17: 1.087
C5-H18: 1.088
N6-H19: 1.014
N7-H20: 1.016
N7-H21: 1.011
C8-H22: 1.089
C11-H23: 1.092
C11-H24: 1.091
C12-H25: 1.094
C12-H26: 1.090
O13-H27: 0.972

angle: value (degrees)
C1-C2-C3: 177.8
C2-C3-C4: 117.5
C2-C3-C8: 116.8
C4-C3-C8: 89.4
C3-C4-C5: 90.6
C4-C5-N6: 112.8
C4-C5-C8: 89.2
N6-C5-C8: 117.0
C5-N6-N7: 113.1
C5-C8-C9: 115.6
C5-C8-C3: 88.5
C9-C8-C3: 115.9
C8-C9-C10: 170.8
C9-C10-C11: 175.7